**Calculated reaction energies (isolated molecules, 298.15 K, ±0.03 eV)**

reaction	ΔH (eV)	Gibbs energy of reaction (eV)
CC(=O)ON=CCl + [H][H] = CC(=O)ONCCl	-1.026	-0.641
COC(=O)C(N)Cl + ClCl = COC(=O)C(N)(Cl)Cl + Cl	-1.031	-0.998
CC(C)(C[N+](=O)[O-])C(=O)O + ClCl = CC(CCl)(C[N+](=O)[O-])C(=O)O + Cl	-1.190	-1.160
C=C(C)C=COCC(=C)CO + Br = C=C(C)CC(Br)OCC(=C)CO	-0.634	-0.166
CC(=O)OCC=CCC(F)(F)F + O = CC(=O)O + OCC=CCC(F)(F)F	0.157	0.079
CCC1COC(=O)C1NC(C)=O + O = CC(=O)O + CCC1COC(=O)C1N	0.237	0.164
N=CC=CC(=O)O + CN = CNC(=O)C=CC=N + O	-0.294	-0.280
NCc1ccccc1-c1ccccc1 + ClCl = NCc1c(Cl)cccc1-c1ccccc1 + Cl	-1.298	-1.268
C=CC(C#CC)OC=COC(C)=O + [H][H] = C=CC(C=CC)OC=COC(C)=O	-1.728	-1.322
C=C(C)COC=CCCO + O = C=C(C)COCC(O)CCO	-0.396	0.107
CC(=O)Nc1oc(O)cc1S + O[N+](=O)[O-] = CC(=O)Nc1oc(O)c([N+](=O)[O-])c1S + O	-1.419	-1.307
O=C(O)c1cncc(Cl)c1 + O[N+](=O)[O-] = O=C(O)c1cnc([N+](=O)[O-])c(Cl)c1 + O	-0.966	-0.919